Torsional profiles, calculated (isolated molecules, the rest relaxed at each angle, atoms numbered as in the SMILES, hydrogens last, machine-learned potential, ±0.1 kcal/mol)

COc1ccc([C@@H]2CCCC2=O)cc1

C5-C6-C7-C8 angle (degrees)  energy (kcal/mol)
-165                         0.3
-150                         0.4
-135                         0.2
-120                         0.0
-105                         0.0
-90                          0.2
-75                          0.5
-60                          0.9
-45                          1.1
-30                          0.8
-15                          0.3
0                            0.1
15                           0.2
30                           0.4
45                           0.4
60                           0.1
75                           0.1
90                           0.2
105                          0.4
120                          0.7
135                          0.8
150                          0.7
165                          0.3
180                          0.1

C[C@@](N)(C#N)c1ccncc1

C1-C2-C6-C7 angle (degrees)  energy (kcal/mol)
-165                         2.2
-150                         1.9
-135                         1.2
-120                         0.4
-105                         0.0
-90                          0.0
-75                          0.3
-60                          1.2
-45                          2.5
-30                          3.6
-15                          3.4
0                            2.7
15                           2.3
30                           2.0
45                           1.3
60                           0.4
75                           0.0
90                           0.1
105                          0.4
120                          1.2
135                          2.4
150                          3.5
165                          3.4
180                          2.7

O/C=C/c1ccncc1

C2-C3-C4-C5 angle (degrees)  energy (kcal/mol)
-165                         0.0
-150                         0.2
-135                         0.9
-120                         2.0
-105                         3.1
-90                          3.6
-75                          3.1
-60                          2.0
-45                          0.9
-30                          0.2
-15                          0.0
0                            0.0
15                           0.0
30                           0.2
45                           0.9
60                           2.0
75                           3.1
90                           3.6
105                          3.1
120                          2.0
135                          0.9
150                          0.2
165                          0.0
180                          0.0